Relaxed molecules, computed positions (nm). Atoms in the order of the SMILES, hydrogens last

## N#Cc1ccc(/C=N\CC=O)cc1

21
N#Cc1ccc(/C=N\CC=O)cc1
N 0.0595 -0.4699 -0.2098
C 0.0336 -0.3720 -0.1537
C 0.0010 -0.2508 -0.0842
C 0.1001 -0.1557 -0.0595
C 0.0684 -0.0383 0.0071
C -0.0625 -0.0148 0.0501
C -0.1038 0.1066 0.1248
N -0.0737 0.2291 0.1066
C 0.0142 0.2675 -0.0027
C 0.1478 0.3058 0.0569
O 0.2521 0.2544 0.0243
C -0.1601 -0.1124 0.0276
C -0.1297 -0.2292 -0.0402
H 0.2014 -0.1741 -0.0924
H 0.1466 0.0338 0.0265
H -0.1733 0.0874 0.2064
H 0.0291 0.1921 -0.0798
H -0.0286 0.3574 -0.0477
H 0.1442 0.3834 0.1350
H -0.2610 -0.0958 0.0632
H -0.2056 -0.3039 -0.0587

C7=N8 Z: C6 and C9 on the same side

## CN(CO)C(=O)CCl

16
CN(CO)C(=O)CCl
C 0.1479 0.0142 -0.0455
N 0.0038 0.0266 -0.0335
C -0.0547 0.1564 -0.0615
O -0.0697 0.2352 0.0535
C -0.0758 -0.0584 0.0357
O -0.1894 -0.0271 0.0691
C -0.0226 -0.1952 0.0733
Cl 0.0173 -0.2940 -0.0698
H 0.1795 -0.0879 -0.0273
H 0.1980 0.0808 0.0250
H 0.1781 0.0405 -0.1467
H -0.1505 0.1401 -0.1105
H 0.0127 0.2096 -0.1280
H -0.1403 0.1939 0.1042
H -0.1013 -0.2463 0.1273
H 0.0669 -0.1888 0.1346

## O=C/C=C/CCF

14
O=C/C=C/CCF
O 0.0080 -0.3724 -0.0568
C -0.0415 -0.2650 -0.0309
C 0.0241 -0.1362 -0.0554
C -0.0368 -0.0217 -0.0228
C 0.0218 0.1144 -0.0415
C 0.0309 0.1907 0.0889
F -0.0966 0.2095 0.1404
H -0.1421 -0.2584 0.0143
H 0.1228 -0.1388 -0.1001
H -0.1356 -0.0261 0.0219
H 0.1217 0.1071 -0.0848
H -0.0403 0.1722 -0.1103
H 0.0885 0.1357 0.1633
H 0.0753 0.2890 0.0739

C3=C4 E: C2 and C5 on opposite sides

## C=CC/C=C/C(=C)[Si](C)(C)C

29
C=CC/C=C/C(=C)[Si](C)(C)C
C 0.2042 -0.2714 -0.1478
C 0.1034 -0.2856 -0.2338
C -0.0291 -0.2149 -0.2249
C -0.0335 -0.1065 -0.1221
C -0.1138 -0.1077 -0.0150
C -0.1203 -0.0051 0.0895
C -0.2086 -0.0230 0.1897
Si -0.0095 0.1469 0.0903
C -0.0467 0.2480 0.2429
C -0.0425 0.2527 -0.0605
C 0.1705 0.0961 0.0954
H 0.2963 -0.3262 -0.1608
H 0.1966 -0.2059 -0.0621
H 0.1150 -0.3533 -0.3178
H -0.1077 -0.2881 -0.2043
H -0.0521 -0.1731 -0.3234
H 0.0353 -0.0240 -0.1371
H -0.1810 -0.1924 -0.0026
H -0.2733 -0.1100 0.1927
H -0.2190 0.0477 0.2709
H -0.1500 0.2831 0.2445
H -0.0285 0.1914 0.3343
H 0.0180 0.3359 0.2449
H 0.0172 0.3440 -0.0564
H -0.1475 0.2815 -0.0647
H -0.0185 0.2012 -0.1535
H 0.2020 0.0447 0.0047
H 0.2340 0.1842 0.1074
H 0.1894 0.0296 0.1798

C4=C5 E: C3 and C6 on opposite sides

## C=C[C@H](N)C[C@@H](C=C)c1ccc(N)cc1

33
C=C[C@H](N)C[C@@H](C=C)c1ccc(N)cc1
C -0.0811 -0.3166 0.0103
C -0.0861 -0.2508 0.1261
C 0.0136 -0.1472 0.1681
N 0.0705 -0.1880 0.2969
C -0.0530 -0.0112 0.1872
C -0.1102 0.0488 0.0580
C -0.1800 0.1784 0.0878
C -0.3107 0.1987 0.0717
C -0.0036 0.0682 -0.0478
C -0.0148 0.0074 -0.1725
C 0.0819 0.0246 -0.2708
C 0.1935 0.1047 -0.2469
N 0.2942 0.1179 -0.3432
C 0.2056 0.1663 -0.1222
C 0.1085 0.1481 -0.0248
H -0.0023 -0.2972 -0.0614
H -0.1555 -0.3905 -0.0158
H -0.1652 -0.2712 0.1976
H 0.0889 -0.1382 0.0890
H 0.1391 -0.1201 0.3274
H 0.1190 -0.2763 0.2865
H -0.1330 -0.0213 0.2610
H 0.0204 0.0580 0.2296
H -0.1841 -0.0210 0.0181
H -0.1177 0.2591 0.1249
H -0.3753 0.1203 0.0345
H -0.3561 0.2940 0.0949
H -0.1007 -0.0551 -0.1933
H 0.0709 -0.0243 -0.3668
H 0.2622 0.1048 -0.4376
H 0.3478 0.2027 -0.3349
H 0.2918 0.2287 -0.1017
H 0.1209 0.1976 0.0707

C3 [C@H]: H19, N4, C5 anticlockwise seen from C2
C6 [C@@H]: H24, C7, C9 clockwise seen from C5

## CC(=O)OC(=O)Cc1ccccc1

23
CC(=O)OC(=O)Cc1ccccc1
C -0.1927 -0.0828 -0.1902
C -0.1996 -0.0839 -0.0411
O -0.2660 -0.0117 0.0279
O -0.1195 -0.1825 0.0097
C -0.0790 -0.1780 0.1431
O -0.0750 -0.2800 0.2043
C -0.0310 -0.0439 0.1938
C 0.0549 0.0291 0.0936
C 0.1777 -0.0247 0.0548
C 0.2570 0.0405 -0.0388
C 0.2144 0.1607 -0.0947
C 0.0925 0.2151 -0.0562
C 0.0132 0.1495 0.0375
H -0.0932 -0.0494 -0.2195
H -0.2070 -0.1834 -0.2289
H -0.2677 -0.0154 -0.2297
H 0.0239 -0.0651 0.2854
H -0.1185 0.0154 0.2189
H 0.2112 -0.1183 0.0979
H 0.3518 -0.0023 -0.0681
H 0.2760 0.2115 -0.1675
H 0.0589 0.3086 -0.0988
H -0.0823 0.1913 0.0665

## CC#C/C=C\N(C)CC(=O)OC

25
CC#C/C=C\N(C)CC(=O)OC
C -0.2526 0.0826 0.2092
C -0.2096 -0.0148 0.1094
C -0.1696 -0.0937 0.0268
C -0.1287 -0.1863 -0.0731
C -0.0040 -0.2084 -0.1205
N 0.1174 -0.1589 -0.0797
C 0.2243 -0.1553 -0.1778
C 0.1245 -0.0603 0.0243
C 0.0787 0.0778 -0.0193
O 0.0589 0.1116 -0.1329
O 0.0658 0.1588 0.0869
C 0.0182 0.2900 0.0551
H -0.3161 0.0360 0.2844
H -0.1660 0.1255 0.2596
H -0.3089 0.1637 0.1632
H -0.2070 -0.2453 -0.1188
H 0.0055 -0.2796 -0.2014
H 0.2202 -0.0654 -0.2397
H 0.3203 -0.1589 -0.1265
H 0.2167 -0.2427 -0.2421
H 0.2280 -0.0517 0.0580
H 0.0645 -0.0907 0.1097
H 0.0096 0.3418 0.1498
H -0.0785 0.2833 0.0057
H 0.0882 0.3410 -0.0105

C4=C5 Z: C3 and N6 on the same side

## CS(=O)(=O)[C@H]1CCC[C@H](C(=O)N=[N+]=[N-])C1

28
CS(=O)(=O)[C@H]1CCC[C@H](C(=O)N=[N+]=[N-])C1
C 0.2321 -0.2195 -0.1313
S 0.1001 -0.1344 -0.2124
O -0.0012 -0.2307 -0.2455
O 0.1582 -0.0537 -0.3160
C 0.0351 -0.0242 -0.0877
C -0.0635 0.0709 -0.1555
C -0.1237 0.1656 -0.0521
C -0.1933 0.0882 0.0591
C -0.0965 -0.0092 0.1275
C 0.0070 0.0646 0.2093
O 0.1267 0.0543 0.1970
N -0.0542 0.1486 0.3065
N 0.0306 0.2095 0.3755
N 0.0996 0.2681 0.4418
C -0.0301 -0.1022 0.0263
H 0.1927 -0.2815 -0.0514
H 0.2774 -0.2817 -0.2082
H 0.3040 -0.1471 -0.0941
H 0.1214 0.0317 -0.0512
H -0.1432 0.0123 -0.2021
H -0.0127 0.1259 -0.2344
H -0.1946 0.2326 -0.1007
H -0.0448 0.2286 -0.0099
H -0.2365 0.1556 0.1328
H -0.2750 0.0295 0.0165
H -0.1532 -0.0690 0.1994
H -0.1061 -0.1681 -0.0161
H 0.0436 -0.1643 0.0772

C9 [C@H]: H26, C10, C15 anticlockwise seen from C8